Enthalpies of homolysis of CC(C)(C)C12CC(OC(F)(F)F)CC1(Cl)CCN2, computed (gas phase, 298.15 K, from a machine-learned potential, ±0.7 kcal/mol):

bond	radicals formed	enthalpy of homolysis (kcal/mol)
C-F	CC(C)(C)C12CC(O[C](F)F)CC1(Cl)CCN2 + [F] (fluorine atom)	128.3
C-O	CC(C)(C)C12CC([O])CC1(Cl)CCN2 + F[C](F)F	102.9
C-H	[CH2]C(C)(C)C12CC(OC(F)(F)F)CC1(Cl)CCN2 + [H] (hydrogen atom)	100.9
C-O	CC(C)(C)C12C[CH]CC1(Cl)CCN2 + [O]C(F)(F)F	99.1
C-H	CC(C)(C)C12CC(OC(F)(F)F)CC1(Cl)[CH]CN2 + [H] (hydrogen atom)	98.6
C-H	CC(C)(C)C12C[C](OC(F)(F)F)CC1(Cl)CCN2 + [H] (hydrogen atom)	98.5
C-H	CC(C)(C)C12[CH]C(OC(F)(F)F)CC1(Cl)CCN2 + [H] (hydrogen atom)	97.3
C-H	CC(C)(C)C12CC(OC(F)(F)F)[CH]C1(Cl)CCN2 + [H] (hydrogen atom)	96.5
N-H	CC(C)(C)C12CC(OC(F)(F)F)CC1(Cl)CC[N]2 + [H] (hydrogen atom)	92.8
C-H	CC(C)(C)C12CC(OC(F)(F)F)CC1(Cl)C[CH]N2 + [H] (hydrogen atom)	90.2
C-C	[CH3] (methyl radical) + C[C](C)C12CC(OC(F)(F)F)CC1(Cl)CCN2	81.4
C-Cl	CC(C)(C)C12CC(OC(F)(F)F)C[C]1CCN2 + [Cl] (chlorine atom)	80.1
C-C	C[C](C)C (tert-butyl radical) + FC(F)(F)OC1C[C]2NCCC2(Cl)C1	70.6